# Bond strengths, computed (gas phase, 298.15 K, ±0.02 eV)

## CCCOC(=O)C(C)O

bond	radicals formed	bond dissociation enthalpy (eV)
C-C	CCCOC(=O)[CH]O + methyl radical, [CH3]	3.318
C-H	CCCOC(=O)[C](C)O + hydrogen atom, [H]	3.570
C-O	C[CH]C(=O)OCCC + hydroxyl radical, [OH]	3.895
C-C	ethyl radical, [CH2]C + [CH2]OC(=O)C(C)O	3.905
C-C	CCCO[C]=O + C[CH]O	3.908
C-C	methyl radical, [CH3] + [CH2]COC(=O)C(C)O	3.945
C-O	[CH2]CC + CC(O)C([O])=O	4.009
C-H	CC[CH]OC(=O)C(C)O + hydrogen atom, [H]	4.283
C-H	C[CH]COC(=O)C(C)O + hydrogen atom, [H]	4.318
C-O	CCC[O] + CC(O)[C]=O	4.404
C-H	[CH2]CCOC(=O)C(C)O + hydrogen atom, [H]	4.420
C-H	[CH2]C(O)C(=O)OCCC + hydrogen atom, [H]	4.461
O-H	CCCOC(=O)C(C)[O] + hydrogen atom, [H]	4.774

## CN(C)COC(=O)c1cccc(C#N)c1

bond	radicals formed	bond dissociation enthalpy (eV)
C-N	methyl radical, [CH3] + C[N]COC(=O)c1cccc(C#N)c1	3.552
C-N	C[N]C + [CH2]OC(=O)c1cccc(C#N)c1	3.644
C-O	[CH2]N(C)C + N#Cc1cccc(C([O])=O)c1	3.782
C-H	[CH2]N(C)COC(=O)c1cccc(C#N)c1 + hydrogen atom, [H]	4.078
C-H	CN(C)[CH]OC(=O)c1cccc(C#N)c1 + hydrogen atom, [H]	4.154
C-O	CN(C)C[O] + N#Cc1cccc([C]=O)c1	4.399
C-C	CN(C)CO[C]=O + N#Cc1c[c]ccc1	4.583
C-H	CN(C)COC(=O)c1c[c]cc(C#N)c1 + hydrogen atom, [H]	4.925
C-H	CN(C)COC(=O)c1[c]ccc(C#N)c1 + hydrogen atom, [H]	4.952
C-H	CN(C)COC(=O)c1cc[c]c(C#N)c1 + hydrogen atom, [H]	4.973
C-H	CN(C)COC(=O)c1[c]c(C#N)ccc1 + hydrogen atom, [H]	5.005
C-C	CN(C)COC(=O)c1c[c]ccc1 + [C]#N	5.769